Enthalpies of homolysis, calculated (gas phase, 298.15 K, from a machine-learned potential, ±3 kJ/mol)

C#Cc1ccc2ccc(C3CC3)cc2n1:

{"bond": "C-C", "radicals_formed": "[C]#C + [c]1ccc2ccc(C3CC3)cc2n1", "enthalpy_of_homolysis_kj_per_mol": 552}
{"bond": "C-C", "radicals_formed": "C#Cc1ccc2cc[c]cc2n1 + [CH]1CC1", "enthalpy_of_homolysis_kj_per_mol": 474}
{"bond": "C-H", "radicals_formed": "[C]#Cc1ccc2ccc(C3CC3)cc2n1 + [H] (hydrogen atom)", "enthalpy_of_homolysis_kj_per_mol": 553}
{"bond": "C-H", "radicals_formed": "C#Cc1[c]cc2ccc(C3CC3)cc2n1 + [H] (hydrogen atom)", "enthalpy_of_homolysis_kj_per_mol": 477}
{"bond": "C-H", "radicals_formed": "C#Cc1c[c]c2ccc(C3CC3)cc2n1 + [H] (hydrogen atom)", "enthalpy_of_homolysis_kj_per_mol": 471}
{"bond": "C-H", "radicals_formed": "C#Cc1ccc2[c]cc(C3CC3)cc2n1 + [H] (hydrogen atom)", "enthalpy_of_homolysis_kj_per_mol": 472}
{"bond": "C-H", "radicals_formed": "C#Cc1ccc2c[c]c(C3CC3)cc2n1 + [H] (hydrogen atom)", "enthalpy_of_homolysis_kj_per_mol": 470}
{"bond": "C-H", "radicals_formed": "C#Cc1ccc2ccc([C]3CC3)cc2n1 + [H] (hydrogen atom)", "enthalpy_of_homolysis_kj_per_mol": 406}
{"bond": "C-H", "radicals_formed": "C#Cc1ccc2ccc(C3[CH]C3)cc2n1 + [H] (hydrogen atom)", "enthalpy_of_homolysis_kj_per_mol": 453}
{"bond": "C-H", "radicals_formed": "C#Cc1ccc2ccc(C3CC3)[c]c2n1 + [H] (hydrogen atom)", "enthalpy_of_homolysis_kj_per_mol": 480}

CC(=O)c1cccc(NCC(C)(C)C)c1:

{"bond": "C-C", "radicals_formed": "[CH3] (methyl radical) + CC(C)(C)CNc1cccc([C]=O)c1", "enthalpy_of_homolysis_kj_per_mol": 355}
{"bond": "C-C", "radicals_formed": "C[C]=O (acetyl radical) + CC(C)(C)CNc1c[c]ccc1", "enthalpy_of_homolysis_kj_per_mol": 411}
{"bond": "C-N", "radicals_formed": "CC(=O)c1c[c]ccc1 + CC(C)(C)C[NH]", "enthalpy_of_homolysis_kj_per_mol": 420}
{"bond": "C-N", "radicals_formed": "CC(=O)c1cccc([NH])c1 + [CH2]C(C)(C)C", "enthalpy_of_homolysis_kj_per_mol": 312}
{"bond": "C-C", "radicals_formed": "[CH2]Nc1cccc(C(C)=O)c1 + C[C](C)C (tert-butyl radical)", "enthalpy_of_homolysis_kj_per_mol": 327}
{"bond": "C-C", "radicals_formed": "C[C](C)CNc1cccc(C(C)=O)c1 + [CH3] (methyl radical)", "enthalpy_of_homolysis_kj_per_mol": 364}
{"bond": "C-H", "radicals_formed": "[CH2]C(=O)c1cccc(NCC(C)(C)C)c1 + [H] (hydrogen atom)", "enthalpy_of_homolysis_kj_per_mol": 404}
{"bond": "C-H", "radicals_formed": "CC(=O)c1[c]ccc(NCC(C)(C)C)c1 + [H] (hydrogen atom)", "enthalpy_of_homolysis_kj_per_mol": 473}
{"bond": "C-H", "radicals_formed": "CC(=O)c1c[c]cc(NCC(C)(C)C)c1 + [H] (hydrogen atom)", "enthalpy_of_homolysis_kj_per_mol": 471}
{"bond": "C-H", "radicals_formed": "CC(=O)c1cc[c]c(NCC(C)(C)C)c1 + [H] (hydrogen atom)", "enthalpy_of_homolysis_kj_per_mol": 473}
{"bond": "N-H", "radicals_formed": "CC(=O)c1cccc([N]CC(C)(C)C)c1 + [H] (hydrogen atom)", "enthalpy_of_homolysis_kj_per_mol": 367}
{"bond": "C-H", "radicals_formed": "CC(=O)c1cccc(N[CH]C(C)(C)C)c1 + [H] (hydrogen atom)", "enthalpy_of_homolysis_kj_per_mol": 383}
{"bond": "C-H", "radicals_formed": "[CH2]C(C)(C)CNc1cccc(C(C)=O)c1 + [H] (hydrogen atom)", "enthalpy_of_homolysis_kj_per_mol": 425}
{"bond": "C-H", "radicals_formed": "CC(=O)c1[c]c(NCC(C)(C)C)ccc1 + [H] (hydrogen atom)", "enthalpy_of_homolysis_kj_per_mol": 468}